Enthalpies of homolysis (computed, gas phase, 298.15 K, ±2 kJ/mol):

CS(=O)(=O)C1CC(Cl)OC1=O

bond: radicals formed; enthalpy of homolysis (kJ/mol)
- C-S: C[S](=O)=O + O=C1[CH]CC(Cl)O1; 270
- C-S: [CH3] + O=C1OC(Cl)CC1[S](=O)=O; 315
- C-Cl: CS(=O)(=O)C1C[CH]OC1=O + [Cl]; 349
- C-H: CS(=O)(=O)[C]1CC(Cl)OC1=O + [H]; 407
- C-H: CS(=O)(=O)C1C[C](Cl)OC1=O + [H]; 413
- C-H: CS(=O)(=O)C1[CH]C(Cl)OC1=O + [H]; 416
- C-H: [CH2]S(=O)(=O)C1CC(Cl)OC1=O + [H]; 438

CS(=O)(=O)C1CC(F)OC1=O

- C-S: C[S](=O)=O + O=C1[CH]CC(F)O1; 270
- C-S: [CH3] + O=C1OC(F)CC1[S](=O)=O; 315
- C-H: CS(=O)(=O)[C]1CC(F)OC1=O + [H]; 407
- C-H: CS(=O)(=O)C1[CH]C(F)OC1=O + [H]; 422
- C-H: CS(=O)(=O)C1C[C](F)OC1=O + [H]; 431
- C-H: [CH2]S(=O)(=O)C1CC(F)OC1=O + [H]; 438
- C-F: CS(=O)(=O)C1C[CH]OC1=O + [F]; 493